Conformers (calculated, gas phase, atoms numbered as in the SMILES, hydrogens last, ±0.004 eV)

**CO[C@]12CC[C@@H](COC(=O)C3CCCCCC3)N[C@@H]1SCNC2**

{"conformer": "1", "shape": "C1-O2-C3-C4 -55°; C5-C6-C7-O8 170°; C6-C7-O8-C9 74°; C7-O8-C9-O10 4°; O8-C9-C11-C12 -77°; O2 on C3 axial; C23 on C3 equatorial; C7 on C6 axial; S20 on C19 equatorial; O2 on C3 axial; C4 on C3 equatorial; N18 on C19 equatorial", "energy_above_the_lowest_ev": 0.000}
{"conformer": "2", "shape": "C1-O2-C3-C4 -55°; C5-C6-C7-O8 179°; C6-C7-O8-C9 -105°; C7-O8-C9-O10 -6°; O8-C9-C11-C12 164°; O2 on C3 axial; C23 on C3 equatorial; C7 on C6 axial; S20 on C19 equatorial; O2 on C3 axial; C4 on C3 equatorial; N18 on C19 equatorial", "energy_above_the_lowest_ev": 0.009}
{"conformer": "3", "shape": "C1-O2-C3-C4 -54°; C5-C6-C7-O8 -58°; C6-C7-O8-C9 -84°; C7-O8-C9-O10 -3°; O8-C9-C11-C12 -74°; O2 on C3 axial; C23 on C3 equatorial; C7 on C6 axial; S20 on C19 equatorial; O2 on C3 axial; C4 on C3 equatorial; N18 on C19 equatorial", "energy_above_the_lowest_ev": 0.066}
{"conformer": "4", "shape": "C1-O2-C3-C4 76°; C5-C6-C7-O8 175°; C6-C7-O8-C9 -173°; C7-O8-C9-O10 -1°; O8-C9-C11-C12 -159°; O2 on C3 axial; C23 on C3 equatorial; C7 on C6 axial; S20 on C19 equatorial; O2 on C3 axial; C4 on C3 equatorial; N18 on C19 equatorial", "energy_above_the_lowest_ev": 0.070}
{"conformer": "5", "shape": "C1-O2-C3-C4 -148°; C5-C6-C7-O8 57°; C6-C7-O8-C9 177°; C7-O8-C9-O10 5°; O8-C9-C11-C12 -162°; O2 on C3 axial; C23 on C3 equatorial; C7 on C6 axial; S20 on C19 equatorial; O2 on C3 axial; C4 on C3 equatorial; N18 on C19 equatorial", "energy_above_the_lowest_ev": 0.094}

**CO[C@]12CC[C@H](F)[C@H](C=O)[C@](NN)(C(C)=O)[C@@]1(F)[C@H]([N+](=O)[O-])N2**

{"conformer": "1", "shape": "C1-O2-C3-C4 51°; C6-C8-C9-O10 -118°; C8-C11-N12-N13 -179°; C11-N12-N13-H35 -84°; C8-C11-C14-C15 80°; hydrogen bond N12-H···O10 2.01 Å", "energy_above_the_lowest_ev": 0.000}
{"conformer": "2", "shape": "C1-O2-C3-C4 52°; C6-C8-C9-O10 -123°; C8-C11-N12-N13 -172°; C11-N12-N13-H35 160°; C8-C11-C14-C15 79°; hydrogen bond N12-H···O10 1.96 Å", "energy_above_the_lowest_ev": 0.056}
{"conformer": "3", "shape": "C1-O2-C3-C4 -62°; C6-C8-C9-O10 -96°; C8-C11-N12-N13 45°; C11-N12-N13-H35 100°; C8-C11-C14-C15 76°", "energy_above_the_lowest_ev": 0.110}
{"conformer": "4", "shape": "C1-O2-C3-C4 54°; C6-C8-C9-O10 43°; C8-C11-N12-N13 36°; C11-N12-N13-H35 134°; C8-C11-C14-C15 -109°; hydrogen bond N12-H···O16 2.08 Å", "energy_above_the_lowest_ev": 0.129}
{"conformer": "5", "shape": "C1-O2-C3-C4 -80°; C6-C8-C9-O10 92°; C8-C11-N12-N13 -169°; C11-N12-N13-H35 149°; C8-C11-C14-C15 -123°", "energy_above_the_lowest_ev": 0.174}

**CO[C@]12CC[C@H](F)[C@@H](C=O)[C@](NN)(C(C)=O)[C@]1(F)[C@H]([N+](=O)[O-])N2**

{"conformer": "1", "shape": "C1-O2-C3-C4 -84°; C6-C8-C9-O10 151°; C8-C11-N12-N13 164°; C11-N12-N13-H35 86°; C8-C11-C14-C15 -31°; hydrogen bond N12-H···O10 2.20 Å; hydrogen bond N13-H···O16 2.23 Å", "energy_above_the_lowest_ev": 0.000}
{"conformer": "2", "shape": "C1-O2-C3-C4 -79°; C6-C8-C9-O10 130°; C8-C11-N12-N13 170°; C11-N12-N13-H35 104°; C8-C11-C14-C15 130°; hydrogen bond N12-H···O10 2.11 Å", "energy_above_the_lowest_ev": 0.076}
{"conformer": "3", "shape": "C1-O2-C3-C4 -78°; C6-C8-C9-O10 -14°; C8-C11-N12-N13 -67°; C11-N12-N13-H35 -89°; C8-C11-C14-C15 -1°; hydrogen bond N12-H···O21 2.29 Å", "energy_above_the_lowest_ev": 0.078}
{"conformer": "4", "shape": "C1-O2-C3-C4 -81°; C6-C8-C9-O10 147°; C8-C11-N12-N13 169°; C11-N12-N13-H35 -83°; C8-C11-C14-C15 -23°; hydrogen bond N12-H···O10 2.14 Å; hydrogen bond N13-H···O16 2.12 Å", "energy_above_the_lowest_ev": 0.078}

**CO[C@]12CC[C@H](NC(=O)[C@H]3OC[C@H]4NCC[C@H]43)[C@H]1CO2**

{"conformer": "1", "shape": "C1-O2-C3-C4 -179°; C5-C6-N7-C8 173°; C6-N7-C8-O9 0°; N7-C8-C10-O11 -3°", "energy_above_the_lowest_ev": 0.000}
{"conformer": "2", "shape": "C1-O2-C3-C4 -63°; C5-C6-N7-C8 171°; C6-N7-C8-O9 -1°; N7-C8-C10-O11 -3°", "energy_above_the_lowest_ev": 0.054}
{"conformer": "3", "shape": "C1-O2-C3-C4 177°; C5-C6-N7-C8 -179°; C6-N7-C8-O9 -2°; N7-C8-C10-O11 -9°", "energy_above_the_lowest_ev": 0.107}
{"conformer": "4", "shape": "C1-O2-C3-C4 178°; C5-C6-N7-C8 178°; C6-N7-C8-O9 1°; N7-C8-C10-O11 -3°", "energy_above_the_lowest_ev": 0.114}
{"conformer": "5", "shape": "C1-O2-C3-C4 179°; C5-C6-N7-C8 93°; C6-N7-C8-O9 3°; N7-C8-C10-O11 -2°", "energy_above_the_lowest_ev": 0.155}

**CO[C@]12CC[C@H](NC(=O)[C@H]3OC[C@@H]4NCC[C@H]43)[C@@H]1CO2**

{"conformer": "1", "shape": "C1-O2-C3-C4 -85°; C5-C6-N7-C8 115°; C6-N7-C8-O9 -1°; N7-C8-C10-O11 -1°; hydrogen bond N7-H···O2 2.12 Å", "energy_above_the_lowest_ev": 0.000}
{"conformer": "2", "shape": "C1-O2-C3-C4 -84°; C5-C6-N7-C8 96°; C6-N7-C8-O9 4°; N7-C8-C10-O11 -2°; hydrogen bond N7-H···O2 2.15 Å", "energy_above_the_lowest_ev": 0.004}
{"conformer": "3", "shape": "C1-O2-C3-C4 -84°; C5-C6-N7-C8 115°; C6-N7-C8-O9 -2°; N7-C8-C10-O11 -3°; hydrogen bond N7-H···O2 2.13 Å", "energy_above_the_lowest_ev": 0.039}

**CO[C@]12CC[C@H](NO)[C@]1(NN)CC2**

{"conformer": "1", "shape": "C1-O2-C3-C4 -76°; C5-C6-N7-O8 -178°; C6-N7-O8-H23 -125°; C6-C9-N10-N11 -78°; C9-N10-N11-H25 -90°; hydrogen bond N7-H···O2 2.07 Å", "energy_above_the_lowest_ev": 0.000}
{"conformer": "2", "shape": "C1-O2-C3-C4 -76°; C5-C6-N7-O8 58°; C6-N7-O8-H23 124°; C6-C9-N10-N11 -76°; C9-N10-N11-H25 30°; hydrogen bond N7-H···O2 2.06 Å", "energy_above_the_lowest_ev": 0.036}
{"conformer": "3", "shape": "C1-O2-C3-C4 -77°; C5-C6-N7-O8 58°; C6-N7-O8-H23 124°; C6-C9-N10-N11 -80°; C9-N10-N11-H25 86°; hydrogen bond N7-H···O2 2.05 Å", "energy_above_the_lowest_ev": 0.096}